## Conformers of OCc1ccc2cnncc2c1, calculated (gas phase, atoms numbered as in the SMILES, hydrogens last, from a machine-learned potential, ±0.1 kcal/mol)

conformer  shape                                 ΔE (kcal/mol)
1          H13-O1-C2-C3 -68°; O1-C2-C3-C4 165°   0.00
2          H13-O1-C2-C3 180°; O1-C2-C3-C4 -180°  0.07
3          H13-O1-C2-C3 -174°; O1-C2-C3-C4 34°   0.63